A molecule relaxed and distorted, calculated positions (Å). Atoms in the order of the SMILES, hydrogens last

**O[C@@H](COc1ccccc1)[C@H](O)S**

Relaxed:
atom x y z
O1 0.866 -2.174 1.525
C2 1.371 -0.849 1.554
C3 0.444 0.097 0.829
O4 0.455 -0.338 -0.524
C5 -0.374 0.306 -1.398
C6 -1.205 1.364 -1.046
C7 -2.011 1.948 -2.023
C8 -1.990 1.491 -3.332
C9 -1.149 0.432 -3.670
C10 -0.344 -0.160 -2.712
C11 1.601 -0.506 3.018
O12 2.538 -1.387 3.570
S13 0.048 -0.407 3.973
H14 0.691 -2.391 0.604
H15 2.352 -0.818 1.067
H16 -0.561 0.036 1.244
H17 0.806 1.127 0.905
H18 -1.238 1.738 -0.035
H19 -2.658 2.768 -1.748
H20 -2.618 1.951 -4.082
H21 -1.120 0.066 -4.687
H22 0.315 -0.980 -2.958
H23 2.032 0.491 3.093
H24 2.229 -2.279 3.379
H25 -0.482 -1.523 3.456

1924 meV higher:
atom x y z
O1 0.914 -2.087 1.514
C2 1.403 -0.864 1.533
C3 0.390 0.063 0.797
O4 0.511 -0.389 -0.568
C5 -0.422 0.293 -1.400
C6 -1.203 1.340 -1.011
C7 -1.968 1.966 -1.955
C8 -1.965 1.450 -3.369
C9 -1.141 0.396 -3.678
C10 -0.321 -0.239 -2.754
C11 1.584 -0.501 3.003
O12 2.567 -1.334 3.567
S13 0.117 -0.415 3.969
H14 0.665 -2.394 0.642
H15 2.335 -0.838 0.982
H16 -0.561 0.017 1.232
H17 0.906 1.065 0.831
H18 -1.332 1.758 -0.063
H19 -2.653 2.692 -1.724
H20 -2.665 1.980 -4.050
H21 -1.089 0.013 -4.594
H22 0.288 -0.971 -2.987
H23 1.910 0.513 3.112
H24 2.237 -2.321 3.381
H25 -0.464 -1.528 3.457